Calculated positions (Å) and forces (eV/Å, ±0.009), distorted molecules. Atoms in the order of the SMILES, hydrogens last

OCCO[SiH2]S

Energy above the relaxed shape: 0.41 eV

atom x y z Fx Fy Fz
O1 -0.26 -2.26 1.37 -4.60 -2.98 -3.43
C2 -1.15 -1.48 0.51 -0.95 -2.77 0.09
C3 -0.45 -0.61 -0.44 1.26 0.52 0.08
O4 0.35 0.29 0.38 -0.56 -0.96 -0.26
Si5 1.36 1.37 -0.26 0.74 0.18 -0.16
S6 0.33 2.76 -1.47 0.00 0.22 -0.53
H7 0.31 -1.70 1.74 3.72 3.83 2.40
H8 -1.87 -0.93 1.10 -0.04 0.36 0.41
H9 -1.78 -2.25 -0.07 1.04 0.98 0.82
H10 0.20 -1.22 -1.10 -0.26 0.55 0.35
H11 -1.14 -0.01 -1.03 -0.04 -0.14 -0.11
H12 2.36 0.74 -1.16 -0.26 0.15 0.11
H13 2.01 2.02 0.88 0.00 0.03 0.03
H14 -0.30 3.37 -0.47 -0.07 0.03 0.20

Bond to hydrogen, length, relaxed length, force on H away from its neighbour:
O1–H7 0.88 0.96 5.85
C2–H8 1.08 1.09 0.43
C2–H9 1.15 1.09 -1.64
C3–H10 1.11 1.09 -0.66
C3–H11 1.09 1.09 0.01
Si5–H12 1.49 1.48 -0.31
Si5–H13 1.46 1.46 0.04
S6–H14 1.33 1.34 0.20

C=C(/C=C/F)CC

Energy above the relaxed shape: 6.35 eV

atom x y z Fx Fy Fz
C1 0.41 -0.86 1.48 3.41 0.19 1.81
C2 -0.17 -0.31 0.44 -2.01 -1.87 -0.58
C3 -1.61 -0.84 0.10 11.66 15.62 -12.21
C4 -2.15 -0.24 -0.94 -4.03 -6.02 5.95
F5 -3.37 -0.76 -1.19 -1.58 0.28 -0.81
C6 0.64 0.58 -0.37 -3.98 -0.75 -7.84
C7 2.05 0.87 -0.19 -8.39 9.42 2.42
H8 0.02 -1.58 2.15 -0.52 -0.33 0.24
H9 1.50 -0.55 1.68 -1.74 -0.69 0.05
H10 -1.90 -1.38 0.66 -7.46 -12.45 12.55
H11 -1.85 0.18 -1.72 3.13 4.20 -5.65
H12 -0.02 1.37 -0.75 0.56 1.05 1.23
H13 0.45 0.22 -1.70 0.74 -0.32 3.06
H14 1.78 1.40 0.81 2.11 0.23 -1.11
H15 2.41 1.48 -0.92 1.41 1.76 -1.92
H16 2.47 0.13 0.06 6.70 -10.31 2.84

Bond to hydrogen, length, relaxed length, force on H away from its neighbour:
C1–H8 1.06 1.08 0.57
C1–H9 1.15 1.08 -1.83
C3–H10 0.83 1.07 19.17
C4–H11 0.94 1.08 7.60
C6–H12 1.10 1.10 -0.01
C6–H13 1.39 1.10 -2.94
C7–H14 1.16 1.08 -1.34
C7–H15 1.02 1.09 2.93
C7–H16 0.89 1.09 12.58